Vibrations of CS[C@@H]1CC[C@]2(O)CS[C@@H](C#N)C[C@]12C, C11H17NOS2 (calculated, gas phase, harmonic)

Harmonic vibrations (cm^-1): 44, 70, 87, 120, 127, 165, 186, 199, 213, 241, 252, 278, 301, 308, 342, 352, 358, 382, 451, 470, 479, 483, 522, 568, 621, 627, 677, 714, 742, 755, 787, 826, 880, 904, 940, 946, 975, 976, 989, 994, 1011, 1036, 1058, 1079, 1097, 1124, 1124, 1150, 1192, 1234, 1243, 1251, 1276, 1281, 1288, 1301, 1308, 1331, 1337, 1353, 1359, 1393, 1407, 1414, 1459, 1472, 1475, 1489, 1492, 1501, 1510, 1520, 2292, 3034, 3040, 3042, 3049, 3054, 3056, 3071, 3077, 3091, 3102, 3112, 3118, 3123, 3129, 3142, 3149, 3728
Zero-point energy: 167.7 kcal/mol
Entropy at 298.15 K (vibrations below 60 cm^-1 counted as 60): 514.6 J/(mol K)
Rotational constants (GHz): 0.630, 0.448, 0.343